## Reaction enthalpies from bond strengths (calculated, isolated molecules, 298.15 K, bond dissociation enthalpies in kJ/mol, machine-learned potential, ±2 kJ/mol)

CC(=O)C1CCO1 + hydrogen peroxide (OO) -> O=C(O)C1CCO1 + methanol (CO): ΔH -275.5 kJ/mol
  broken: C-C in CC(=O)C1CCO1 358.4, O-O in hydrogen peroxide (OO) 209.5
  formed: C-O in O=C(O)C1CCO1 459.3, C-O in methanol (CO) 384.1

CC(=O)OC1CCO1 + chlorine (ClCl) -> CC(=O)OC1CC(Cl)O1 + hydrogen chloride (Cl): ΔH -136.7 kJ/mol
  broken: C-H in CC(=O)OC1CCO1 407.0, Cl-Cl in chlorine (ClCl) 242.0
  formed: C-Cl in CC(=O)OC1CC(Cl)O1 354.6, H-Cl in hydrogen chloride (Cl) 431.1